Heats of reaction, computed (isolated molecules, 298.15 K, ±0.5 kcal/mol)

reaction	type	heat of reaction (kcal/mol)	Gibbs energy of reaction (kcal/mol)
C=C(Cl)C1CO1 + C=CC=C -> ClC1(C2CO2)CC=CCC1	Diels-Alder reaction with 1,3-butadiene	-42.1	-26.9
C=C(Cl)C1CO1 + O -> OCC(Cl)C1CO1	addition of water to the C=C bond	-9.5	1.7
C=C(Cl)C1CO1 + Br -> CC(Cl)(Br)C1CO1	addition of hydrogen bromide to the C=C bond	-15.3	-4.2
C=C(Cl)C1CO1 + [H][H] -> CC(Cl)C1CO1	hydrogenation of the C=C bond	-31.2	-22.6
CC(=S)[N+](=O)[O-] + C -> CC + O=[N+]([O-])C=S	exchange of groups with methane	9.1	7.9
CC(=S)[N+](=O)[O-] + ClCl -> O=[N+]([O-])C(=S)CCl + Cl	chlorination of a saturated carbon	-23.1	-22.8
ClCC=CCCl + ClCl -> ClCC=CC(Cl)Cl + Cl	chlorination of a saturated carbon	-26.2	-25.6
ClCC=CCCl + C=CC=C -> ClCC1CC=CCC1CCl	Diels-Alder reaction with 1,3-butadiene	-40.6	-25.0
ClCC=CCCl + C -> CC=CCCl + CCl	exchange of groups with methane	2.8	1.6
ClCC=CCCl + O -> OC(CCl)CCCl	addition of water to the C=C bond	-13.6	-1.9
O=C(S)CCCO + C -> CCC(=O)S + CCO	exchange of groups with methane	3.3	0.3
O=C(S)CCCO -> O=CCCC(=O)S + [H][H]	loss of hydrogen from the alcohol	16.8	7.7
O=C(S)CCCO + ClCl -> O=C(S)CC(Cl)CO + Cl	chlorination of a saturated carbon	-30.7	-30.3
O=C(S)CCCO + C -> CC(=O)S + CCCO	exchange of groups with methane	3.8	0.4
CC(=O)C1C=CCC1 + [H][H] -> CC(O)C1C=CCC1	hydrogenation of the C=O bond	-14.4	-4.7
CC(=O)C1C=CCC1 + O -> CC(O)(O)C1C=CCC1	hydration of the carbonyl group	-6.7	5.8
CC(=O)C1C=CCC1 + Cl -> CC(=O)C1CCCC1Cl	addition of hydrogen chloride to the C=C bond	-14.4	-3.4
CC(=O)C1C=CCC1 + O -> CC(=O)C1CCC(O)C1	addition of water to the C=C bond	-11.4	0.9
C1CC1C1CC1 + ClCl -> ClC1CC1C1CC1 + Cl	chlorination of a saturated carbon	-28.6	-28.8
C1CC1C1CC1 + [H][H] -> CC(C)C1CC1	opening of the three-membered ring with hydrogen	-38.5	-31.0
C1CC1C1CC1 + ClCl -> ClC1(C2CC2)CC1 + Cl	chlorination of a saturated carbon	-30.5	-30.4
C1CC1C1CC1 + [H][H] -> CCCC1CC1	opening of the three-membered ring with hydrogen	-36.5	-29.4
O=C1CC(F)CN1F + ClCl -> O=C1CC(F)(Cl)CN1F + Cl	chlorination of a saturated carbon	-29.1	-28.4
O=C1CC(F)CN1F + ClCl -> O=C1CC(F)C(Cl)N1F + Cl	chlorination of a saturated carbon	-29.5	-28.8
CC1CC(=O)N(Br)C1 + ClCl -> O=C1CC(CCl)CN1Br + Cl	chlorination of a saturated carbon	-27.8	-27.3
CC1CC(=O)N(Br)C1 + ClCl -> CC1CC(=O)N(Br)C1Cl + Cl	chlorination of a saturated carbon	-32.0	-31.4